**Reaction energies (calculated, isolated molecules, 298.15 K, ±0.8 kcal/mol)**

| reaction | ΔH (kcal/mol) | Gibbs energy of reaction (kcal/mol) |
| --- | --- | --- |
| COC(=O)C1C(=O)NC(=O)C1CN + C -> CC1C(=O)NC(=O)C1CN + COC=O | 6.7 | 4.5 |
| COC(=O)C1C(=O)NC(=O)C1c1ccc(C)cc1 + O[N+](=O)[O-] -> COC(=O)C1C(=O)NC(=O)C1c1ccc(C)c([N+](=O)[O-])c1 + O | -28.1 | -25.5 |
| COC(=O)C1CC(=O)NC1=O + ClCl -> COC(=O)C1C(=O)NC(=O)C1Cl + Cl | -24.2 | -23.5 |
| COC1C(=O)NC(=O)C1N + ClCl -> NC1C(=O)NC(=O)C1OCCl + Cl | -31.8 | -31.0 |
| COC1C(=O)NC(=O)C1N(C)C + ClCl -> COC1C(=O)NC(=O)C1(Cl)N(C)C + Cl | -31.1 | -30.6 |
| COC1C(=O)NC(=O)C1OC(F)(F)F + ClCl -> O=C1NC(=O)C(OC(F)(F)F)C1OCCl + Cl | -31.0 | -30.0 |
| COC1C(=O)NC(=O)C1c1ccc(C)cc1 + O[N+](=O)[O-] -> COC1C(=O)NC(=O)C1c1ccc(C)c([N+](=O)[O-])c1 + O | -28.3 | -25.8 |
| COCC1C(=O)NC(=O)C1C1CCC1 + ClCl -> COCC1(Cl)C(=O)NC(=O)C1C1CCC1 + Cl | -27.1 | -26.1 |
| COCC1C(=O)NC(=O)C1CC#N + C -> CC1C(=O)NC(=O)C1CC#N + COC | 7.0 | 5.2 |
| COCC1C(=O)NC(=O)C1c1ccccc1 + ClCl -> COCC1C(=O)NC(=O)C1c1cccc(Cl)c1 + Cl | -29.3 | -28.5 |
| COc1ccc(C2C(=O)NC(=O)C2C(F)F)cc1 + ClCl -> O=C1NC(=O)C(C(F)F)C1c1ccc(OCCl)cc1 + Cl | -29.9 | -29.0 |
| COc1ccc(C2C(=O)NC(=O)C2CN)cc1 + O[N+](=O)[O-] -> COc1ccc(C2C(=O)NC(=O)C2CN)cc1[N+](=O)[O-] + O | -24.6 | -23.1 |